Computed conformers (isolated molecules, atoms numbered as in the SMILES, hydrogens last, from a machine-learned potential, ±0.4 kJ/mol):

NS(=O)(=O)c1nnc(C(=O)Nc2ncn[nH]2)[nH]1:

conformer: shape, relative energy (kJ/mol)
1: H18-N1-S2-O3 -45°; N1-S2-C5-N6 27°; N7-C8-C9-O10 -179°; C8-C9-N11-C12 -180°; C9-N11-C12-N13 180°; hydrogen bond N16-H···O10 2.16 Å, 0.00
2: H18-N1-S2-O3 46°; N1-S2-C5-N6 0°; N7-C8-C9-O10 180°; C8-C9-N11-C12 180°; C9-N11-C12-N13 -180°; hydrogen bond N16-H···O10 2.16 Å, 0.15
3: H18-N1-S2-O3 142°; N1-S2-C5-N6 63°; N7-C8-C9-O10 -180°; C8-C9-N11-C12 180°; C9-N11-C12-N13 -180°; hydrogen bond N16-H···O10 2.15 Å, 5.40

C=CO[C@@H](N)/C=C/[Si](C)(C)C:

1: C1-C2-O3-C4 3°; C2-O3-C4-N5 74°; O3-C4-N5-H16 61°; O3-C4-C6-C7 -142°; C6-C7-Si8-C9 119°, 0.00
2: C1-C2-O3-C4 2°; C2-O3-C4-N5 75°; O3-C4-N5-H16 64°; O3-C4-C6-C7 119°; C6-C7-Si8-C9 -1°, 4.75
3: C1-C2-O3-C4 2°; C2-O3-C4-N5 74°; O3-C4-N5-H16 -56°; O3-C4-C6-C7 3°; C6-C7-Si8-C9 178°, 5.42
4: C1-C2-O3-C4 171°; C2-O3-C4-N5 167°; O3-C4-N5-H16 -55°; O3-C4-C6-C7 115°; C6-C7-Si8-C9 123°, 6.82
5: C1-C2-O3-C4 3°; C2-O3-C4-N5 160°; O3-C4-N5-H16 -56°; O3-C4-C6-C7 125°; C6-C7-Si8-C9 -56°, 9.38

N#CCC(=O)SCc1ccncc1:

1: C2-C3-C4-O5 26°; C3-C4-S6-C7 -173°; C4-S6-C7-C8 85°; S6-C7-C8-C9 82°, 0.00
2: C2-C3-C4-O5 82°; C3-C4-S6-C7 179°; C4-S6-C7-C8 87°; S6-C7-C8-C9 84°, 1.00
3: C2-C3-C4-O5 85°; C3-C4-S6-C7 175°; C4-S6-C7-C8 -83°; S6-C7-C8-C9 101°, 1.77
4: C2-C3-C4-O5 36°; C3-C4-S6-C7 -176°; C4-S6-C7-C8 -174°; S6-C7-C8-C9 91°, 4.78
5: C2-C3-C4-O5 1°; C3-C4-S6-C7 -180°; C4-S6-C7-C8 -180°; S6-C7-C8-C9 -90°, 4.88

C[C@@]1(NC[C@@H]2NCCCO2)CC[C@@H](Br)C[C@@H]2NCC[C@H]21:

1: C1-C2-N3-C4 -76°; C2-N3-C4-C5 -177°; N3-C4-C5-N6 180°, 0.00
2: C1-C2-N3-C4 53°; C2-N3-C4-C5 100°; N3-C4-C5-N6 9°; C4 on C5 equatorial, 0.72
3: C1-C2-N3-C4 158°; C2-N3-C4-C5 71°; N3-C4-C5-N6 45°; C4 on C5 equatorial, 6.85
4: C1-C2-N3-C4 -171°; C2-N3-C4-C5 -174°; N3-C4-C5-N6 64°, 6.95
5: C1-C2-N3-C4 -180°; C2-N3-C4-C5 -168°; N3-C4-C5-N6 -176°, 9.12